# Bond strengths of COC(=O)c1nccc(C(F)F)n1 (computed, gas phase, 298.15 K, machine-learned potential, ±0.6 kcal/mol)

bond: radicals formed, bond dissociation enthalpy (kcal/mol)
C-O: methyl radical ([CH3]) + [O]C(=O)c1nccc(C(F)F)n1, 87.1
C-H: COC(=O)c1nccc([C](F)F)n1 + hydrogen atom ([H]), 94.8
C-C: CO[C]=O + FC(F)c1ccn[c]n1, 98.0
C-O: methoxy radical (C[O]) + O=[C]c1nccc(C(F)F)n1, 99.2
C-H: [CH2]OC(=O)c1nccc(C(F)F)n1 + hydrogen atom ([H]), 99.2
C-C: COC(=O)c1n[c]ccn1 + F[CH]F, 99.9
C-F: COC(=O)c1nccc([CH]F)n1 + fluorine atom ([F]), 106.9
C-H: COC(=O)c1n[c]cc(C(F)F)n1 + hydrogen atom ([H]), 107.7
C-H: COC(=O)c1nc[c]c(C(F)F)n1 + hydrogen atom ([H]), 116.0